Computed vibrations (gas phase, harmonic):

Nc1ccc(-c2ccc(Cl)cc2)o1, C10H8ClNO

Vibrational wavenumbers, cm⁻¹: 33, 61, 102, 162, 174, 254, 275, 286, 343, 367, 411, 497, 504, 515, 634, 640, 650, 685, 720, 729, 750, 767, 830, 835, 848, 936, 963, 980, 1004, 1028, 1033, 1064, 1119, 1125, 1126, 1198, 1244, 1298, 1317, 1323, 1337, 1423, 1455, 1525, 1597, 1618, 1634, 1654, 1680, 3191, 3203, 3213, 3217, 3258, 3272, 3557, 3664
Zero-point energy: 414.7 kJ/mol
Entropy at 298.15 K (vibrations below 60 cm^-1 counted as 60): 438.0 J/(mol K)
Rotational constants (GHz): 2.747, 0.291, 0.263

Nc1ccc(-c2ccc(F)cc2)o1, C10H8FNO

Vibrational wavenumbers, cm⁻¹: 27, 73, 112, 168, 184, 282, 288, 339, 373, 414, 418, 501, 515, 603, 636, 643, 653, 689, 724, 736, 768, 823, 830, 832, 852, 937, 956, 974, 1003, 1029, 1032, 1064, 1115, 1125, 1177, 1244, 1266, 1303, 1320, 1322, 1336, 1427, 1459, 1544, 1606, 1633, 1645, 1663, 1682, 3195, 3207, 3218, 3221, 3258, 3272, 3556, 3662
Zero-point energy: 418.3 kJ/mol
Entropy at 298.15 K (vibrations below 60 cm^-1 counted as 60): 426.8 J/(mol K)
Rotational constants (GHz): 2.779, 0.379, 0.334

Nc1ccc(-c2ccc(O)o2)cc1, C10H9NO2

Vibrational wavenumbers, cm⁻¹: 22, 72, 112, 164, 180, 271, 288, 289, 338, 365, 404, 410, 512, 515, 605, 637, 642, 650, 673, 701, 733, 768, 823, 828, 834, 846, 934, 952, 969, 1005, 1026, 1030, 1067, 1093, 1147, 1186, 1200, 1247, 1303, 1308, 1323, 1331, 1359, 1432, 1473, 1549, 1616, 1638, 1659, 1676, 1699, 3172, 3173, 3192, 3206, 3260, 3286, 3565, 3667, 3838
Zero-point energy: 450.2 kJ/mol
Entropy at 298.15 K (vibrations below 60 cm^-1 counted as 60): 434.0 J/(mol K)
Rotational constants (GHz): 2.786, 0.386, 0.339